Computed proton affinities (gas phase, 298.15 K, machine-learned potential, ±2 kJ/mol)

**C=CC=COc1ccccc1**

ion formed: atom; proton affinity (kJ/mol)
C=CC=C[OH+]c1ccccc1: O; 780.5

**CC(=O)Nc1nc(C(F)(F)F)cs1**

CC(=O)Nc1[nH+]c(C(F)(F)F)cs1: N; 886.9
CC(=[OH+])Nc1nc(C(F)(F)F)cs1: O; 868.0

**O=CC=NOC(=O)COc1ccccc1**

O=CC=NOC(=[OH+])COc1ccccc1: O; 821.8
O=CC=[NH+]OC(=O)COc1ccccc1: N; 821.4
O=CC=NOC(=O)C[OH+]c1ccccc1: O; 801.0
O=C(COc1ccccc1)ON=CC=[OH+]: O; 783.9